## Calculated electron affinities of radicals (isolated molecules, 298.15 K, ±2 kJ/mol)

| radical | anion | electron affinity (kJ/mol) |
| --- | --- | --- |
| COCC(=O)N(C)[CH]C(=O)O | COCC(=O)N(C)[CH-]C(=O)O | 188.7 |
| COCC(=O)N(C)CC([O])=O | COCC(=O)N(C)CC(=O)[O-] | 383.4 |